## Computed tautomers (isolated molecules, 298.15 K, ±0.5 kcal/mol)

tautomer A	tautomer B	ΔH (A to B) (kcal/mol)	ΔG (A to B) (kcal/mol)	B at equilibrium (%)
C#CCNC(=O)C(N)C#C	C#CCNC(O)=C(N)C#C	12.3	13.0	<1
C#CCNC(=O)C(N)C#C	C#CCN=C(O)C(N)C#C	13.6	14.1	<1
C#CCNC(=O)C(N)C#C	C#CCNC(O)C(=N)C#C	18.9	19.3	<1